**Conformers, computed (isolated molecules, atoms numbered as in the SMILES, hydrogens last, ±0.1 kcal/mol)**

O=CCNc1cccc(Cl)c1

| conformer | shape | ΔE (kcal/mol) |
| --- | --- | --- |
| 1 | O1-C2-C3-N4 -6°; C2-C3-N4-C5 163°; C3-N4-C5-C6 -164° | 0.00 |
| 2 | O1-C2-C3-N4 6°; C2-C3-N4-C5 -160°; C3-N4-C5-C6 -18° | 0.24 |
| 3 | O1-C2-C3-N4 153°; C2-C3-N4-C5 -81°; C3-N4-C5-C6 17° | 1.95 |
| 4 | O1-C2-C3-N4 -155°; C2-C3-N4-C5 81°; C3-N4-C5-C6 166° | 2.11 |

C=C[C@H](C#N)O/C=C\C(=C)C

| conformer | shape | ΔE (kcal/mol) |
| --- | --- | --- |
| 1 | C1-C2-C3-C4 -2°; C2-C3-O6-C7 63°; C3-O6-C7-C8 -162°; C7-C8-C9-C10 180° | 0.00 |
| 2 | C1-C2-C3-C4 -2°; C2-C3-O6-C7 64°; C3-O6-C7-C8 173°; C7-C8-C9-C10 177° | 0.08 |
| 3 | C1-C2-C3-C4 -4°; C2-C3-O6-C7 -170°; C3-O6-C7-C8 167°; C7-C8-C9-C10 179° | 0.22 |
| 4 | C1-C2-C3-C4 125°; C2-C3-O6-C7 -167°; C3-O6-C7-C8 -151°; C7-C8-C9-C10 -178° | 0.67 |
| 5 | C1-C2-C3-C4 -117°; C2-C3-O6-C7 -170°; C3-O6-C7-C8 -152°; C7-C8-C9-C10 -175° | 0.85 |